**Conformers (computed, isolated molecules, atoms numbered as in the SMILES, hydrogens last, from a machine-learned potential, ±0.004 eV)**

**Fc1ccc(C2=C[C@H]2C2CCC2)cc1**

{"conformer": "1", "shape": "C4-C5-C6-C7 179°; C7-C8-C9-C10 -98°", "delta_e_ev": 0.000}
{"conformer": "2", "shape": "C4-C5-C6-C7 -6°; C7-C8-C9-C10 40°", "delta_e_ev": 0.009}
{"conformer": "3", "shape": "C4-C5-C6-C7 179°; C7-C8-C9-C10 -80°", "delta_e_ev": 0.012}
{"conformer": "4", "shape": "C4-C5-C6-C7 -9°; C7-C8-C9-C10 143°", "delta_e_ev": 0.029}
{"conformer": "5", "shape": "C4-C5-C6-C7 180°; C7-C8-C9-C10 -96°", "delta_e_ev": 0.053}

**C(#C[C@]12C[C@H]3CC[C@H]3C[C@@H]1CCN2)C1CCCCCC1**

{"conformer": "1", "shape": "differs in other angles", "delta_e_ev": 0.000}
{"conformer": "2", "shape": "differs in other angles", "delta_e_ev": 0.001}
{"conformer": "3", "shape": "differs in other angles", "delta_e_ev": 0.017}
{"conformer": "4", "shape": "differs in other angles", "delta_e_ev": 0.025}
{"conformer": "5", "shape": "differs in other angles", "delta_e_ev": 0.113}

**C(#C[C@]12C[C@H]3CC[C@@H]3C[C@H]1CCN2)C1CCCCCC1**

{"conformer": "1", "shape": "C2 on C3 axial; N13 on C3 equatorial; C6 on C5 equatorial; C7 on C8 equatorial; C11 on C10 axial", "delta_e_ev": 0.000}
{"conformer": "2", "shape": "C2 on C3 axial; N13 on C3 equatorial; C6 on C5 equatorial; C7 on C8 equatorial; C11 on C10 axial", "delta_e_ev": 0.031}
{"conformer": "3", "shape": "C2 on C3 axial; N13 on C3 equatorial; C6 on C5 equatorial; C7 on C8 equatorial; C11 on C10 axial", "delta_e_ev": 0.046}
{"conformer": "4", "shape": "differs in other angles", "delta_e_ev": 0.175}
{"conformer": "5", "shape": "differs in other angles", "delta_e_ev": 0.175}

**C(#C[C@]12C[C@@H]3CC[C@H]3C[C@H]1CCN2)C1CCCCCC1**

{"conformer": "1", "shape": "C2 on C3 equatorial; N13 on C3 axial; C6 on C5 equatorial; C7 on C8 equatorial; C11 on C10 equatorial", "delta_e_ev": 0.000}
{"conformer": "2", "shape": "C2 on C3 equatorial; N13 on C3 axial; C6 on C5 equatorial; C7 on C8 equatorial; C11 on C10 equatorial", "delta_e_ev": 0.019}
{"conformer": "3", "shape": "C2 on C3 equatorial; N13 on C3 axial; C6 on C5 equatorial; C7 on C8 equatorial; C11 on C10 equatorial", "delta_e_ev": 0.029}
{"conformer": "4", "shape": "C2 on C3 equatorial; N13 on C3 axial; C6 on C5 equatorial; C7 on C8 equatorial; C11 on C10 equatorial", "delta_e_ev": 0.038}
{"conformer": "5", "shape": "C2 on C3 equatorial; N13 on C3 axial; C6 on C5 equatorial; C7 on C8 equatorial; C11 on C10 equatorial", "delta_e_ev": 0.129}

**C=CO[C@H](/C=C/N(C)C)[S@](C)=O**

{"conformer": "1", "shape": "C1-C2-O3-C4 2°; C2-O3-C4-C5 -78°; O3-C4-C5-C6 152°; C5-C6-N7-C8 -9°; O3-C4-S10-C11 -63°", "delta_e_ev": 0.000}
{"conformer": "2", "shape": "C1-C2-O3-C4 177°; C2-O3-C4-C5 -162°; O3-C4-C5-C6 0°; C5-C6-N7-C8 9°; O3-C4-S10-C11 46°", "delta_e_ev": 0.012}
{"conformer": "3", "shape": "C1-C2-O3-C4 -2°; C2-O3-C4-C5 -162°; O3-C4-C5-C6 126°; C5-C6-N7-C8 149°; O3-C4-S10-C11 -166°", "delta_e_ev": 0.032}
{"conformer": "4", "shape": "C1-C2-O3-C4 12°; C2-O3-C4-C5 -87°; O3-C4-C5-C6 -9°; C5-C6-N7-C8 -149°; O3-C4-S10-C11 50°", "delta_e_ev": 0.037}

**C=CO[C@H](/C=C/N(C)C)[S@@](C)=O**

{"conformer": "1", "shape": "C1-C2-O3-C4 9°; C2-O3-C4-C5 -86°; O3-C4-C5-C6 -8°; C5-C6-N7-C8 -148°; O3-C4-S10-C11 63°", "delta_e_ev": 0.000}
{"conformer": "2", "shape": "C1-C2-O3-C4 -170°; C2-O3-C4-C5 -163°; O3-C4-C5-C6 158°; C5-C6-N7-C8 151°; O3-C4-S10-C11 71°", "delta_e_ev": 0.031}
{"conformer": "3", "shape": "C1-C2-O3-C4 -7°; C2-O3-C4-C5 -156°; O3-C4-C5-C6 5°; C5-C6-N7-C8 10°; O3-C4-S10-C11 64°", "delta_e_ev": 0.034}
{"conformer": "4", "shape": "C1-C2-O3-C4 -172°; C2-O3-C4-C5 -163°; O3-C4-C5-C6 4°; C5-C6-N7-C8 9°; O3-C4-S10-C11 64°", "delta_e_ev": 0.042}
{"conformer": "5", "shape": "C1-C2-O3-C4 172°; C2-O3-C4-C5 -160°; O3-C4-C5-C6 128°; C5-C6-N7-C8 150°; O3-C4-S10-C11 -174°", "delta_e_ev": 0.054}